# Calculated geometry and vibrations (isolated molecules, Å, at the energy minimum)

## C#CCc1ccc([C@H]2CO2)cc1, C11H10O

Vibrational wavenumbers, cm⁻¹: 15, 58, 90, 121, 167, 235, 301, 315, 358, 396, 413, 467, 539, 602, 644, 646, 657, 718, 740, 819, 834, 855, 864, 910, 943, 971, 980, 989, 1011, 1040, 1102, 1126, 1156, 1175, 1200, 1214, 1230, 1242, 1283, 1305, 1335, 1360, 1420, 1460, 1474, 1527, 1558, 1627, 1668, 2178, 3035, 3078, 3106, 3138, 3170, 3172, 3196, 3198, 3205, 3463
Zero-point energy: 461 kJ/mol
Entropy at 298.15 K (vibrations below 60 cm^-1 counted as 60): 430.8 J/(mol K)
Rotational constants (GHz): 3.402, 0.425, 0.391

22
C#CCc1ccc([C@H]2CO2)cc1 C11H10O
C -0.23 -2.03 -2.06
C 0.06 1.94 2.17
C -0.00 0.91 1.10
H -0.95 -1.67 -2.80
H 1.69 -0.10 -1.66
H -1.77 -0.03 1.86
C -0.11 -1.00 -0.95
C -1.09 -0.97 0.05
O -0.64 1.66 3.38
H 1.03 2.39 2.32
C 0.92 -0.07 -0.91
H -0.65 -2.95 -1.65
C 1.03 -2.33 -2.73
C -1.12 2.72 2.55
C 0.97 0.87 0.11
H -2.05 2.52 2.05
C 2.06 -2.59 -3.29
H 2.98 -2.82 -3.78
C -1.03 -0.03 1.07
H -1.88 -1.71 0.04
H 1.79 1.58 0.14
H -0.99 3.71 2.97

## C#CCc1ccc(CN)cc1, C10H11N

Vibrational wavenumbers, cm⁻¹: 17, 40, 91, 119, 209, 226, 289, 312, 357, 375, 412, 422, 525, 592, 644, 648, 657, 722, 754, 824, 838, 856, 885, 923, 945, 974, 979, 989, 1040, 1097, 1118, 1155, 1201, 1210, 1240, 1244, 1303, 1342, 1359, 1372, 1393, 1452, 1474, 1498, 1552, 1624, 1664, 1667, 2179, 3037, 3052, 3071, 3100, 3159, 3166, 3176, 3198, 3462, 3490, 3573
Zero-point energy: 480 kJ/mol
Entropy at 298.15 K (vibrations below 60 cm^-1 counted as 60): 427.6 J/(mol K)
Rotational constants (GHz): 3.163, 0.531, 0.476

22
C#CCc1ccc(CN)cc1 C10H11N
H -2.43 1.63 -1.98
C 1.73 -1.91 1.18
C 0.75 -0.50 -0.71
H -1.13 3.39 -1.00
H -0.43 -0.91 2.43
H -2.17 0.59 1.56
H 4.57 -2.71 -1.08
C -1.30 0.76 -0.39
H 2.12 -1.47 2.11
C 2.84 -2.22 0.30
H 1.24 -2.84 1.47
H 1.56 -0.81 -1.35
H -0.19 0.70 -2.22
N -2.04 3.15 -0.62
H -3.30 1.50 -0.47
C 3.76 -2.48 -0.44
H -1.97 3.28 0.38
C 0.69 -0.96 0.60
C -2.33 1.74 -0.90
C -0.37 -0.56 1.41
C -0.24 0.35 -1.20
C -1.35 0.29 0.92

## C#CCc1ccc(SC)cc1, C10H10S

Vibrational wavenumbers, cm⁻¹: 16, 46, 103, 104, 193, 238, 278, 288, 318, 335, 390, 410, 488, 506, 643, 643, 655, 676, 708, 753, 810, 819, 842, 935, 973, 975, 979, 982, 990, 1037, 1118, 1138, 1206, 1214, 1243, 1300, 1324, 1353, 1365, 1437, 1474, 1477, 1495, 1535, 1612, 1654, 2179, 3038, 3047, 3071, 3137, 3150, 3166, 3185, 3193, 3214, 3463
Zero-point energy: 436 kJ/mol
Entropy at 298.15 K (vibrations below 60 cm^-1 counted as 60): 436.5 J/(mol K)
Rotational constants (GHz): 2.668, 0.451, 0.388

21
C#CCc1ccc(SC)cc1 C10H10S
H -1.36 -2.09 2.34
C -0.14 0.35 1.84
H -0.27 0.30 2.92
C -0.01 -0.74 -0.28
C -0.42 -3.32 0.94
H -0.44 -5.15 -0.39
H -0.03 -1.64 -0.88
C -0.18 -0.83 1.09
H -0.42 2.51 -2.92
C -0.41 -2.14 1.81
H 0.32 0.53 -1.98
H 0.61 3.95 -3.05
C -0.43 -4.29 0.23
S 0.46 3.28 -0.81
H 1.36 2.35 -2.86
H 0.36 -2.27 2.57
C 0.19 0.50 -0.90
C 0.22 1.67 -0.15
C 0.51 2.97 -2.58
H 0.07 2.48 1.84
C 0.05 1.58 1.24